# Cube of single atoms of C and N, C11N8, computed

Start (Å):
N (-0.08, 0.02, -0.04); N (1.48, -0.01, -0.06); C (2.99, -0.01, 0.03); C (3.12, 1.43, -0.12); C (3.08, 2.90, -0.01); C (2.04, 3.14, 0.06); C (0.45, 3.06, -0.04); C (0.04, 2.25, -0.05); N (0.06, 0.00, 2.33); C (2.02, -0.04, 3.11); C (3.07, 0.55, 3.18); N (3.03, 2.02, 2.97); N (2.87, 3.13, 3.20); N (1.41, 3.03, 3.25); N (-0.01, 3.01, 3.19); C (-0.04, 1.39, 3.18); C (3.13, -0.00, 1.57); C (3.15, 3.13, 1.47); N (-0.03, 3.10, 1.59)

Relaxed: C10N4 and CN4
Energy released: 1256 kcal/mol, ±2%

Relaxed positions (Å):
N 1.54 -3.13 0.02
N 1.80 -2.05 0.17
C 2.13 -0.77 0.35
C 1.24 0.31 0.10
C 1.00 1.51 0.17
C 1.37 2.85 0.51
C 0.57 3.98 0.74
C -0.58 4.78 0.87
N 1.87 1.16 3.46
C 4.76 -0.40 1.32
C 4.03 0.76 1.09
N 3.69 2.05 0.92
N 0.33 4.99 4.53
N 0.26 3.92 4.20
N -0.03 2.75 3.81
C 1.04 1.94 3.65
C 3.40 -0.41 0.82
C 2.69 2.70 0.83
N 0.69 5.19 1.22

Heated to 2200 K, 1.5 ps at each temperature: C10N2, CN2 and 2 N2

* * *

# Heart of single atoms of C and H, C10H10

Start (Å):
H 0.08 1.04 -0.00
C 0.33 1.79 0.05
H 1.29 2.26 -0.06
C 2.16 2.32 -0.01
H 2.92 1.54 0.01
C 3.22 0.74 -0.06
H 2.88 -0.19 0.03
C 2.21 -0.94 0.03
H 1.47 -1.56 -0.09
C 0.74 -2.19 0.05
H 0.21 -2.79 0.08
C -0.85 -2.29 0.10
H -1.63 -1.52 0.03
C -2.31 -0.84 0.01
H -2.84 -0.19 0.04
C -3.23 0.69 -0.04
H -2.89 1.64 -0.06
C -2.28 2.33 0.03
H -1.30 2.37 -0.08
C -0.45 1.77 0.05

Relaxed: C5H5, C3H3 and C2H2
Energy released: 2153 kcal/mol, ±2%

Relaxed positions (Å):
H (0.12, -0.18, -2.18); C (-0.52, 0.25, -1.45); H (1.40, 1.32, 0.43); C (3.93, 2.62, -1.19); H (4.53, 3.11, -1.91); C (3.24, 2.06, -0.35); H (2.89, 1.08, 1.51); C (2.46, 1.44, 0.59); H (1.57, -1.16, 0.24); C (0.99, -2.04, 0.47); H (1.46, -2.90, 0.95); C (-0.28, -2.23, 0.24); H (-2.83, -1.55, 0.08); C (-3.59, -0.87, 0.47); H (-4.53, -1.30, 0.79); C (-3.34, 0.41, 0.59); H (-1.71, 1.58, 1.25); C (-2.21, 1.33, 0.31); H (-2.59, 2.27, -0.10); C (-1.26, 0.75, -0.64)

Heated to 2200 K, 1.5 ps at each temperature: C8H8 and C2H2

* * *

# Spring of single atoms of C, C25

Start (Å):
C 2.35 -0.00 0.02
C 1.86 1.33 0.35
C 0.61 2.08 0.62
C -0.90 2.10 0.93
C -2.00 1.22 1.29
C -2.30 -0.16 1.42
C -1.69 -1.44 1.91
C -0.40 -2.32 2.30
C 1.00 -2.08 2.53
C 2.08 -0.94 2.72
C 2.24 0.47 3.08
C 1.56 1.79 3.42
C 0.32 2.28 3.82
C -1.27 1.99 4.05
C -2.21 0.96 4.29
C -2.34 -0.60 4.77
C -1.39 -1.80 5.01
C -0.12 -2.25 5.40
C 1.29 -1.91 5.65
C 2.24 -0.69 5.97
C 2.23 0.88 6.20
C 1.32 2.06 6.56
C -0.13 2.28 6.86
C -1.47 1.76 7.13
C -2.27 0.51 7.52

Relaxed: C25
Energy released: 800 kcal/mol, ±2%

Relaxed positions (Å):
C (-3.38, 0.65, -11.25); C (-3.06, 0.58, -10.01); C (-2.75, 0.53, -8.74); C (-2.45, 0.48, -7.52); C (-2.14, 0.43, -6.25); C (-1.85, 0.39, -5.04); C (-1.56, 0.36, -3.75); C (-1.29, 0.34, -2.54); C (-1.01, 0.32, -1.25); C (-0.75, 0.30, -0.04); C (-0.47, 0.29, 1.26); C (-0.23, 0.28, 2.47); C (0.04, 0.27, 3.77); C (0.29, 0.25, 4.98); C (0.56, 0.24, 6.28); C (0.82, 0.23, 7.49); C (1.10, 0.21, 8.79); C (1.36, 0.19, 10.00); C (1.64, 0.18, 11.29); C (1.91, 0.17, 12.51); C (2.19, 0.16, 13.78); C (2.47, 0.16, 15.01); C (2.76, 0.16, 16.26); C (3.05, 0.16, 17.51); C (3.35, 0.17, 18.78)

* * *

# Spring of single atoms of Cl, Cl24

Start (Å):
Cl (2.84, 2.20, 0.59); Cl (0.92, 3.37, 0.95); Cl (-1.29, 3.36, 1.28); Cl (-3.08, 1.93, 1.91); Cl (-3.37, -0.22, 2.48); Cl (-2.69, -2.39, 2.84); Cl (-0.73, -3.45, 3.38); Cl (1.46, -3.20, 3.75); Cl (3.12, -1.63, 4.26); Cl (3.45, 0.52, 4.83); Cl (2.34, 2.50, 5.18); Cl (0.29, 3.52, 5.65); Cl (-1.83, 3.04, 6.26); Cl (-3.28, 1.38, 6.58); Cl (-3.41, -0.87, 7.27); Cl (-2.12, -2.83, 7.62); Cl (-0.13, -3.65, 8.11); Cl (2.14, -2.83, 8.49); Cl (3.31, -1.04, 9.07); Cl (3.27, 1.27, 9.53); Cl (2.02, 3.08, 10.03); Cl (-0.35, 3.50, 10.57); Cl (-2.29, 2.71, 11.00); Cl (-3.56, 0.72, 11.43)

Relaxed: 10 Cl2 (chlorine) and 4 Cl
Energy released: 10.6 eV, ±2%

Relaxed positions (Å):
Cl (3.10, 1.82, 3.03); Cl (1.83, 2.54, 1.67); Cl (-1.10, 2.17, 2.45); Cl (-4.04, 2.08, 2.81); Cl (-4.09, 0.12, 3.13); Cl (-3.41, -2.91, 3.99); Cl (-1.19, -1.12, 4.43); Cl (0.06, -2.48, 5.14); Cl (2.78, -0.90, 5.44); Cl (4.47, 0.16, 5.48); Cl (0.73, 2.00, 5.83); Cl (0.73, 3.86, 5.14); Cl (-2.00, 4.34, 5.60); Cl (-3.14, 1.43, 6.36); Cl (-4.13, -0.23, 6.86); Cl (-2.37, -2.86, 7.67); Cl (-1.45, -4.62, 7.81); Cl (1.33, -3.09, 8.50); Cl (2.94, -2.03, 9.01); Cl (3.01, 1.34, 8.56); Cl (3.82, 3.03, 7.89); Cl (0.43, 3.91, 8.95); Cl (-1.02, 2.56, 8.98); Cl (-0.26, -0.15, 8.29)